Calculated positions (Å) and forces (eV/Å, ±0.009), a distorted molecule. Atoms in the order of the SMILES, hydrogens last

## COC(=O)[C@H](O)C(=O)CC(C)C

Energy above the relaxed shape: 6.11 eV

atom x y z Fx Fy Fz
C1 -2.95 1.68 -0.66 -4.26 3.35 5.44
O2 -1.86 2.00 0.15 4.04 -0.65 1.02
C3 -0.71 2.13 -0.62 -10.31 0.04 -7.98
O4 -1.10 2.18 -1.90 4.82 -0.23 4.91
C5 0.45 2.27 0.08 7.23 -4.21 -1.09
O6 1.71 2.18 -0.84 -4.67 2.58 -2.47
C7 0.76 0.87 0.75 -2.51 0.57 7.82
O8 0.38 0.71 1.97 0.93 1.31 -3.79
C9 1.39 -0.28 0.18 0.63 -2.27 -4.04
C10 1.05 -1.74 0.71 -0.32 4.77 2.05
C11 1.85 -2.77 -0.01 -6.13 -2.97 4.07
C12 -0.44 -1.94 0.74 1.05 -2.13 -6.16
H13 -2.96 0.76 -1.08 0.11 -1.80 -1.49
H14 -3.82 1.82 0.20 1.67 -1.48 -1.68
H15 -3.21 2.61 -1.07 -0.27 0.49 -2.49
H16 0.43 3.12 0.66 0.39 1.40 1.74
H17 1.18 2.43 -1.75 2.37 -0.91 2.62
H18 1.01 -0.35 -0.83 -0.27 0.29 -0.93
H19 2.46 -0.20 -0.08 -0.22 0.39 0.76
H20 1.30 -1.46 1.75 0.48 -1.59 0.23
H21 2.79 -2.56 0.14 5.54 0.84 0.09
H22 1.46 -2.84 -0.98 -0.02 -0.53 -1.56
H23 1.57 -3.72 0.71 0.95 1.64 -2.43
H24 -0.74 -2.15 -0.52 0.48 0.87 3.24
H25 -1.08 -1.22 1.11 -0.99 1.55 1.01
H26 -0.60 -2.92 1.08 -0.72 -1.35 1.09